Geometry and vibrations, computed (isolated molecules, Å, at the energy minimum)

CN(C)CC(=O)/C=C(/O)S, C6H11NO2S:

21
CN(C)CC(=O)/C=C(/O)S C6H11NO2S
C -0.3519 1.9211 0.4212
H 2.0801 2.5286 1.1640
H -0.4814 2.6281 -0.4122
C -0.5007 -1.4113 0.3930
H 2.0122 2.6660 -0.6031
H 2.9186 1.3416 0.1591
S -2.3100 -3.2208 -0.6336
H 0.5304 0.9186 -1.8359
C 0.7648 0.3186 -0.9445
H -1.7545 -2.3758 -1.5897
N 0.8452 1.1106 0.2652
H 1.7347 -0.1557 -1.1170
O -0.7742 -1.1567 -1.9559
H 0.0242 -1.0112 1.2469
C -0.2529 -0.8063 -0.8858
H -2.1247 -3.6541 1.8400
H -0.2894 2.4865 1.3490
C 2.0246 1.9575 0.2390
C -1.3609 -2.4461 0.5898
H -1.2312 1.2806 0.4689
O -1.5031 -2.9195 1.8418

Vibrational wavenumbers, cm⁻¹: 41, 64, 94, 134, 158, 196, 258, 259, 319, 369, 385, 387, 401, 434, 502, 585, 609, 650, 681, 717, 845, 892, 921, 970, 996, 1071, 1081, 1124, 1152, 1188, 1209, 1213, 1290, 1308, 1315, 1379, 1432, 1445, 1464, 1483, 1493, 1505, 1508, 1519, 1557, 1673, 2094, 2948, 2952, 2967, 3056, 3079, 3081, 3126, 3128, 3218, 3802
Zero-point energy: 4.570 eV
Entropy at 298.15 K (vibrations below 60 cm^-1 counted as 60): 439.8 J/(mol K)
Rotational constants (GHz): 2.286, 0.562, 0.495

CN(C)CC(=O)/C=C(\O)S, C6H11NO2S:

21
CN(C)CC(=O)/C=C(\O)S C6H11NO2S
C -0.4749 -1.1781 0.0831
H -0.5343 -1.9288 -0.7186
H 1.8498 -1.6298 -1.1745
H 2.8005 -0.6108 -0.0718
C 1.8057 -0.7763 -0.4813
O -2.2113 2.4964 -1.2932
H 0.5762 -2.3258 2.1989
H -1.7052 4.7244 -0.5093
C 1.2652 -2.1748 1.3700
C -1.0926 0.0976 -0.4486
S -0.8543 4.0630 0.2821
H 1.2814 -3.0896 0.7582
N 0.8657 -1.0069 0.6042
H -2.3339 1.5220 -1.5278
H 2.2637 -2.0178 1.7743
C -1.2905 2.4945 -0.3524
C -0.6981 1.3543 0.1137
H 0.0567 1.3884 0.8813
O -1.9595 0.0053 -1.3374
H 1.5153 0.1094 -1.0443
H -1.1257 -1.5167 0.8934

Vibrational wavenumbers, cm⁻¹: 48, 69, 92, 152, 163, 227, 233, 258, 266, 309, 350, 385, 400, 446, 510, 584, 623, 679, 808, 858, 888, 929, 966, 995, 1001, 1071, 1080, 1124, 1131, 1176, 1208, 1250, 1302, 1315, 1370, 1382, 1445, 1458, 1468, 1482, 1494, 1506, 1508, 1519, 1629, 1658, 2718, 2899, 2949, 2953, 2966, 3059, 3080, 3081, 3126, 3128, 3242
Zero-point energy: 4.589 eV
Entropy at 298.15 K (vibrations below 60 cm^-1 counted as 60): 439.7 J/(mol K)
Rotational constants (GHz): 2.049, 0.558, 0.477

CN(C)CC(=O)/C=C(/O)c1ccc(Cl)cc1, C12H14ClNO2:

30
CN(C)CC(=O)/C=C(/O)c1ccc(Cl)cc1 C12H14ClNO2
H -2.0688 -0.3062 1.4873
H -2.5648 -1.2907 -1.2382
H -4.2889 1.2870 -1.6521
H -2.2840 0.2200 -2.1156
H 3.0802 -2.8853 1.2901
O 1.5069 2.4218 0.4367
O -0.1091 -1.3371 -1.0281
H 1.1278 -1.3853 1.0798
C 2.0987 -1.0507 0.7507
C 3.1904 -1.8970 0.8702
C 2.2483 0.2259 0.2105
H -0.8771 1.7324 -0.1474
C 1.1155 1.1612 0.1158
C -4.3444 0.7340 -0.7159
H -4.9219 1.3191 -0.0022
C -2.2149 -0.2541 -1.1325
C 4.4365 -1.4619 0.4373
N -3.0067 0.5167 -0.1936
H -3.6367 0.4430 1.7955
H 0.7687 3.0199 0.2867
C -0.7320 -0.3202 -0.7803
Cl 5.7991 -2.5194 0.5728
C -0.1698 0.9141 -0.2253
H -4.8790 -0.2098 -0.9002
C 3.5145 0.6524 -0.1952
C 4.6113 -0.1921 -0.0951
C -3.0729 -0.1642 1.0896
H 5.5906 0.1273 -0.4179
H 3.6392 1.6483 -0.5935
H -3.5568 -1.1492 1.0100

Vibrational wavenumbers, cm⁻¹: 17, 35, 46, 72, 94, 109, 145, 184, 190, 250, 258, 259, 288, 315, 334, 380, 387, 415, 432, 456, 486, 505, 541, 608, 616, 632, 666, 697, 740, 788, 837, 850, 852, 890, 956, 970, 983, 991, 1036, 1070, 1076, 1108, 1121, 1123, 1127, 1163, 1200, 1202, 1208, 1238, 1287, 1302, 1312, 1318, 1333, 1376, 1430, 1445, 1460, 1467, 1483, 1492, 1504, 1507, 1518, 1533, 1610, 1642, 1655, 1739, 2950, 2954, 2971, 3054, 3078, 3078, 3123, 3126, 3153, 3206, 3211, 3220, 3229, 3806
Zero-point energy: 6.541 eV
Entropy at 298.15 K (vibrations below 60 cm^-1 counted as 60): 533.0 J/(mol K)
Rotational constants (GHz): 1.185, 0.188, 0.172